Conformers, calculated (gas phase, atoms numbered as in the SMILES, hydrogens last, machine-learned potential, ±0.1 kcal/mol)

**C#Cc1nc(CO)c[nH]1**

| conformer | shape | energy above the lowest (kcal/mol) |
| --- | --- | --- |
| 1 | N4-C5-C6-O7 53°; C5-C6-O7-H13 -45° | 0.00 |
| 2 | N4-C5-C6-O7 -180°; C5-C6-O7-H13 -179° | 1.20 |

**CN/C(=N/c1cnc2ncoc2n1)c1ccccc1**

| conformer | shape | energy above the lowest (kcal/mol) |
| --- | --- | --- |
| 1 | C1-N2-C3-N4 -2°; C3-N4-C5-C6 -139°; N2-C3-C14-C15 -130° | 0.00 |
| 2 | C1-N2-C3-N4 -5°; C3-N4-C5-C6 60°; N2-C3-C14-C15 46° | 0.76 |

**O=C1CC[C@H](C2CC2)C[C@H]1Cl**

| conformer | shape | energy above the lowest (kcal/mol) |
| --- | --- | --- |
| 1 | C4-C5-C6-C7 84° | 0.00 |
| 2 | C4-C5-C6-C7 28° | 1.87 |
| 3 | C4-C5-C6-C7 155° | 4.74 |
| 4 | C4-C5-C6-C7 70° | 5.19 |
| 5 | C4-C5-C6-C7 80° | 5.61 |

**O=C1CC[C@H](C2CC2)C[C@@H]1Cl**

| conformer | shape | energy above the lowest (kcal/mol) |
| --- | --- | --- |
| 1 | C4-C5-C6-C7 153° | 0.00 |
| 2 | C4-C5-C6-C7 -78° | 1.71 |
| 3 | C4-C5-C6-C7 27° | 1.71 |
| 4 | C4-C5-C6-C7 152° | 3.71 |
| 5 | C4-C5-C6-C7 85° | 4.29 |

**CC(C)CS(C)(=O)=O**

| conformer | shape | energy above the lowest (kcal/mol) |
| --- | --- | --- |
| 1 | C1-C2-C4-S5 -167°; C2-C4-S5-C6 169° | 0.00 |
| 2 | C1-C2-C4-S5 79°; C2-C4-S5-C6 70° | 0.38 |
| 3 | C1-C2-C4-S5 172°; C2-C4-S5-C6 90° | 0.69 |
| 4 | C1-C2-C4-S5 99°; C2-C4-S5-C6 -61° | 1.32 |
| 5 | C1-C2-C4-S5 -64°; C2-C4-S5-C6 180° | 1.65 |

**CSC[C@H](CN)Oc1ccccc1**

| conformer | shape | energy above the lowest (kcal/mol) |
| --- | --- | --- |
| 1 | C1-S2-C3-C4 -78°; S2-C3-C4-C5 -73°; C3-C4-C5-N6 -59°; C4-C5-N6-H22 174°; C3-C4-O7-C8 -77° | 0.00 |
| 2 | C1-S2-C3-C4 99°; S2-C3-C4-C5 -69°; C3-C4-C5-N6 -57°; C4-C5-N6-H22 -62°; C3-C4-O7-C8 -78° | 0.28 |
| 3 | C1-S2-C3-C4 -180°; S2-C3-C4-C5 -82°; C3-C4-C5-N6 177°; C4-C5-N6-H22 -65°; C3-C4-O7-C8 -77° | 0.55 |
| 4 | C1-S2-C3-C4 80°; S2-C3-C4-C5 57°; C3-C4-C5-N6 176°; C4-C5-N6-H22 56°; C3-C4-O7-C8 -75° | 0.68 |
| 5 | C1-S2-C3-C4 72°; S2-C3-C4-C5 47°; C3-C4-C5-N6 55°; C4-C5-N6-H22 -68°; C3-C4-O7-C8 -72° | 1.40 |